**Enthalpies of homolysis, calculated (isolated molecules, 298.15 K, from a machine-learned potential, ±0.02 eV)**

O=CC(NC1CCSC1)c1ccccc1:

bond	radicals formed	enthalpy of homolysis (eV)
C-H	O=CC(NC1CCSC1)c1cc[c]cc1 + [H]	4.897
C-H	O=CC(NC1CCSC1)c1c[c]ccc1 + [H]	4.886
C-H	O=CC(NC1CCSC1)c1[c]cccc1 + [H]	4.863
C-H	O=CC(NC1[CH]CSC1)c1ccccc1 + [H]	4.328
N-H	O=CC([N]C1CCSC1)c1ccccc1 + [H]	4.249
C-H	O=CC(NC1C[CH]SC1)c1ccccc1 + [H]	3.987
C-H	O=CC(N[C]1CCSC1)c1ccccc1 + [H]	3.983
C-H	O=[C]C(NC1CCSC1)c1ccccc1 + [H]	3.968
C-H	O=CC(NC1[CH]SCC1)c1ccccc1 + [H]	3.963
C-N	[NH]C(C=O)c1ccccc1 + [CH]1CCSC1	3.690
C-C	O=C[CH]NC1CCSC1 + [c]1ccccc1	3.408
C-H	O=C[C](NC1CCSC1)c1ccccc1 + [H]	3.089
C-N	O=C[CH]c1ccccc1 + [NH]C1CCSC1	2.950
C-C	[CH]=O + [CH](NC1CCSC1)c1ccccc1	2.798

CC(C)(C)c1c(CN)cccc1-c1ccccc1:

bond	radicals formed	enthalpy of homolysis (eV)
C-H	CC(C)(C)c1c(CN)cccc1-c1[c]cccc1 + [H]	4.896
C-H	CC(C)(C)c1c(CN)cccc1-c1cc[c]cc1 + [H]	4.894
C-H	CC(C)(C)c1c(CN)c[c]cc1-c1ccccc1 + [H]	4.890
C-H	CC(C)(C)c1c(CN)cccc1-c1c[c]ccc1 + [H]	4.876
C-H	CC(C)(C)c1c(-c2ccccc2)[c]ccc1CN + [H]	4.870
C-H	CC(C)(C)c1c(CN)[c]ccc1-c1ccccc1 + [H]	4.833
C-C	CC(C)(C)c1[c]cccc1CN + [c]1ccccc1	4.532
N-H	CC(C)(C)c1c(C[NH])cccc1-c1ccccc1 + [H]	4.319
C-H	[CH2]C(C)(C)c1c(CN)cccc1-c1ccccc1 + [H]	4.265
C-C	CC(C)(C)c1[c]cccc1-c1ccccc1 + [CH2]N	3.584
C-C	C[C](C)C + NCc1[c]c(-c2ccccc2)ccc1	3.547
C-H	CC(C)(C)c1c([CH]N)cccc1-c1ccccc1 + [H]	3.476
C-N	[CH2]c1cccc(-c2ccccc2)c1C(C)(C)C + [NH2]	3.116
C-C	[CH3] + C[C](C)c1c(CN)cccc1-c1ccccc1	2.954

C=CC=C(CC)C(=O)C(C)C:

bond	radicals formed	enthalpy of homolysis (eV)
C-C	[CH]=C + [CH]=C(CC)C(=O)C(C)C	4.982
C-H	[CH]=CC=C(CC)C(=O)C(C)C + [H]	4.854
C-H	[CH2]CC(=CC=C)C(=O)C(C)C + [H]	4.422
C-H	[CH2]C(C)C(=O)C(=CC=C)CC + [H]	4.393
C-C	C=CC=[C]C(=O)C(C)C + [CH2]C	4.333
C-H	C=C[C]=C(CC)C(=O)C(C)C + [H]	4.324
C-H	C=[C]C=C(CC)C(=O)C(C)C + [H]	4.175
C-C	C=CC=[C]CC + CC(C)[C]=O	4.062
C-H	C=CC=C(CC)C(=O)[C](C)C + [H]	3.922
C-H	C=CC=C([CH]C)C(=O)C(C)C + [H]	3.623
C-C	C=CC=C([C]=O)CC + C[CH]C	3.494
C-C	C=CC=C(CC)C(=O)[CH]C + [CH3]	3.480
C-C	[CH2]C(=CC=C)C(=O)C(C)C + [CH3]	3.175

C=CCC(CCC#N)C(C)=O:

bond	radicals formed	enthalpy of homolysis (eV)
C-C	[CH2]CC(CC=C)C(C)=O + [C]#N	5.272
C-H	[CH]=CCC(CCC#N)C(C)=O + [H]	4.823
C-H	C=[C]CC(CCC#N)C(C)=O + [H]	4.666
C-H	C=CCC([CH]CC#N)C(C)=O + [H]	4.351
C-C	[CH]=C + [CH2]C(CCC#N)C(C)=O	4.305
C-H	[CH2]C(=O)C(CC=C)CCC#N + [H]	4.147
C-H	C=CCC(C[CH]C#N)C(C)=O + [H]	4.014
C-H	C=CC[C](CCC#N)C(C)=O + [H]	3.835
C-C	C=CCC([C]=O)CCC#N + [CH3]	3.668
C-H	C=C[CH]C(CCC#N)C(C)=O + [H]	3.641
C-C	[CH2]C(CC=C)C(C)=O + [CH2]C#N	3.609
C-C	C=CC[CH]CCC#N + C[C]=O	3.589
C-C	C=CC[CH]C(C)=O + [CH2]CC#N	3.566
C-C	[CH2]C=C + CC(=O)[CH]CCC#N	2.874

ClCC(Cl)Cc1ccccc1:

bond	radicals formed	enthalpy of homolysis (eV)
C-H	ClCC(Cl)Cc1cc[c]cc1 + [H]	4.895
C-H	ClCC(Cl)Cc1[c]cccc1 + [H]	4.891
C-H	ClCC(Cl)Cc1c[c]ccc1 + [H]	4.885
C-C	[CH2]C(Cl)CCl + [c]1ccccc1	4.484
C-H	Cl[CH]C(Cl)Cc1ccccc1 + [H]	4.240
C-H	ClC[C](Cl)Cc1ccccc1 + [H]	4.124
C-H	ClCC(Cl)[CH]c1ccccc1 + [H]	3.966
C-C	[CH2]Cl + Cl[CH]Cc1ccccc1	3.788
C-Cl	[Cl] + [CH2]C(Cl)Cc1ccccc1	3.662
C-Cl	ClC[CH]Cc1ccccc1 + [Cl]	3.613
C-C	Cl[CH]CCl + [CH2]c1ccccc1	3.324

COCOc1cccc(C)c1:

bond	radicals formed	enthalpy of homolysis (eV)
C-H	COCOc1[c]ccc(C)c1 + [H]	4.922
C-H	COCOc1cc[c]c(C)c1 + [H]	4.919
C-H	COCOc1[c]c(C)ccc1 + [H]	4.905
C-H	COCOc1c[c]cc(C)c1 + [H]	4.870
C-C	COCOc1c[c]ccc1 + [CH3]	4.464
C-O	COC[O] + Cc1c[c]ccc1	4.349
C-H	[CH2]OCOc1cccc(C)c1 + [H]	4.229
C-H	CO[CH]Oc1cccc(C)c1 + [H]	4.223
C-H	[CH2]c1cccc(OCOC)c1 + [H]	3.879
C-O	C[O] + [CH2]Oc1cccc(C)c1	3.869
C-O	[CH3] + Cc1cccc(OC[O])c1	3.641
C-O	[CH2]OC + Cc1cccc([O])c1	2.981

OB(O)c1cnsc1:

bond	radicals formed	enthalpy of homolysis (eV)
B-O	[OH] + O[B]c1cnsc1	6.359
C-B	O[B]O + [c]1cnsc1	5.270
C-H	OB(O)c1[c]snc1 + [H]	5.077
O-H	[O]B(O)c1cnsc1 + [H]	4.941
C-H	OB(O)c1[c]nsc1 + [H]	4.813